## Computed conformers (gas phase, atoms numbered as in the SMILES, hydrogens last, ±0.1 kcal/mol)

### O/N=C(/Br)CC(F)F

| conformer | shape | energy above the lowest (kcal/mol) |
| --- | --- | --- |
| 1 | H9-O1-N2-C3 177°; N2-C3-C5-C6 78°; C3-C5-C6-F7 -178° | 0.00 |
| 2 | H9-O1-N2-C3 -180°; N2-C3-C5-C6 114°; C3-C5-C6-F7 -63° | 0.21 |
| 3 | H9-O1-N2-C3 -179°; N2-C3-C5-C6 -97°; C3-C5-C6-F7 55° | 1.74 |

### O/N=C(\Br)CC(F)F

| conformer | shape | energy above the lowest (kcal/mol) |
| --- | --- | --- |
| 1 | H9-O1-N2-C3 180°; N2-C3-C5-C6 115°; C3-C5-C6-F7 180° | 0.00 |
| 2 | H9-O1-N2-C3 180°; N2-C3-C5-C6 102°; C3-C5-C6-F7 -55° | 2.02 |
| 3 | H9-O1-N2-C3 0°; N2-C3-C5-C6 94°; C3-C5-C6-F7 -178° | 2.19 |
| 4 | H9-O1-N2-C3 0°; N2-C3-C5-C6 105°; C3-C5-C6-F7 -54° | 3.22 |

### CC(C)OC(=O)C[S@@](C)=O

| conformer | shape | energy above the lowest (kcal/mol) |
| --- | --- | --- |
| 1 | C1-C2-O4-C5 158°; C2-O4-C5-O6 -6°; O4-C5-C7-S8 -99°; C5-C7-S8-C9 -71° | 0.00 |
| 2 | C1-C2-O4-C5 -81°; C2-O4-C5-O6 0°; O4-C5-C7-S8 100°; C5-C7-S8-C9 77° | 0.45 |
| 3 | C1-C2-O4-C5 -82°; C2-O4-C5-O6 1°; O4-C5-C7-S8 -150°; C5-C7-S8-C9 61° | 1.38 |
| 4 | C1-C2-O4-C5 158°; C2-O4-C5-O6 -5°; O4-C5-C7-S8 -51°; C5-C7-S8-C9 -168° | 1.50 |

### O=[N+]([O-])[C@@H]1CCCC[C@H]1SCn1cnnn1

| conformer | shape | energy above the lowest (kcal/mol) |
| --- | --- | --- |
| 1 | O1-N2-C4-C5 84°; C8-C9-S10-C11 -122°; C9-S10-C11-N12 71°; S10-C11-N12-C13 82°; N2 on C4 equatorial; S10 on C9 equatorial | 0.00 |
| 2 | O1-N2-C4-C5 -107°; C8-C9-S10-C11 -148°; C9-S10-C11-N12 60°; S10-C11-N12-C13 -101°; N2 on C4 equatorial; S10 on C9 equatorial | 0.19 |
| 3 | O1-N2-C4-C5 -5°; C8-C9-S10-C11 -144°; C9-S10-C11-N12 -67°; S10-C11-N12-C13 99°; N2 on C4 axial; S10 on C9 axial | 3.22 |
| 4 | O1-N2-C4-C5 -99°; C8-C9-S10-C11 -136°; C9-S10-C11-N12 175°; S10-C11-N12-C13 81°; N2 on C4 equatorial; S10 on C9 equatorial | 3.76 |
| 5 | O1-N2-C4-C5 75°; C8-C9-S10-C11 -152°; C9-S10-C11-N12 141°; S10-C11-N12-C13 -68°; N2 on C4 equatorial; S10 on C9 equatorial | 4.08 |